Tautomers (computed, isolated molecules, 298.15 K, from a machine-learned potential, ±0.013 eV)

| tautomer A | tautomer B | ΔH (A to B) (eV) | ΔG (A to B) (eV) | B at equilibrium (%) |
| --- | --- | --- | --- | --- |
| OC=CCOO | O=CCCOO | -0.272 | -0.281 | >99 |